**Deprotonation enthalpies, calculated (isolated molecules, 298.15 K, machine-learned potential, ±0.4 kcal/mol)**

OCCc1cncs1:

ion formed,atom,deprotonation enthalpy (kcal/mol)
[O-]CCc1cncs1,O,362.6

OCc1cncs1:

ion formed,atom,deprotonation enthalpy (kcal/mol)
[O-]Cc1cncs1,O,363.2

Oc1cncs1:

ion formed,atom,deprotonation enthalpy (kcal/mol)
[O-]c1cncs1,O,332.3

Sc1cncs1:

ion formed,atom,deprotonation enthalpy (kcal/mol)
[S-]c1cncs1,S,330.6